## Calculated tautomers (gas phase, 298.15 K, ±0.02 eV)

tautomer A: tautomer B, ΔH (A to B) (eV), ΔG (A to B) (eV)
CS(=O)(=O)C1CC(=O)N(C2CC2)C1: CS(=O)(=O)C1C=C(O)N(C2CC2)C1, 0.985, 0.978
CS(=O)(=O)C1CC(=O)N(Cc2ccccc2)C1: CS(=O)(=O)C1C=C(O)N(Cc2ccccc2)C1, 1.130, 1.111
CS(=O)(=O)C1CC(=O)N(Cl)C1: CS(=O)(=O)C1C=C(O)N(Cl)C1, 0.809, 0.813
CS(=O)(=O)C1CC(=O)N(N)C1: CS(=O)(=O)C1C=C(O)N(N)C1, 0.870, 0.899